# Geometry, computed (isolated molecules, Å, at the energy minimum)

## O=S(=O)(c1ccccc1)[C@@]1(F)CCCCN1, C11H14FNO2S

Rotational constants (GHz): 0.977, 0.333, 0.314

30
C11H14FNO2S
S 1.1256 0.5334 -1.1081
H 1.5349 2.2713 1.0945
O 0.9619 1.9425 -1.3035
H 3.8383 -0.2095 3.7327
C -0.5378 -0.1916 -0.8406
C 1.9604 0.2840 0.4214
C 3.3075 -0.0705 2.8015
C 2.6873 1.1456 2.5353
H -2.4835 -1.9200 -1.7790
C -3.3616 -0.0122 -1.3241
C 3.2569 -1.1080 1.8738
H 2.7397 1.9511 3.2532
C -1.4003 0.6492 0.0739
C -2.8244 0.1004 0.0977
H -0.4384 -0.8584 -2.7187
C 2.5812 -0.9360 0.6735
O 1.7497 -0.2859 -2.1079
C -2.4458 -0.8919 -2.1558
H -3.4127 0.9795 -1.7780
N -1.0816 -0.3618 -2.1162
H -0.9567 0.6499 1.0693
H -3.4544 0.7535 0.7006
C 2.0067 1.3300 1.3369
H -2.7602 -0.9028 -3.1974
H -1.3913 1.6683 -0.3108
H -2.8288 -0.8835 0.5712
H 2.5360 -1.7220 -0.0656
F -0.2883 -1.4245 -0.1902
H -4.3670 -0.4327 -1.3242
H 3.7467 -2.0475 2.0846

## CN1CC[C@@H]2OC[C@H](CO)[C@@H]2C1, C9H17NO2

Rotational constants (GHz): 1.404, 0.788, 0.579

29
C9H17NO2
C 0.2197 1.1182 -2.6196
C -0.4871 0.9058 -0.3116
C -1.2694 -0.6700 -1.9256
H -0.6333 -2.7145 -1.6103
C -0.2182 -1.7082 -1.5400
H -2.1664 -0.8291 -1.3249
H -0.1827 1.9442 -0.1728
H 1.5850 0.2735 -0.1710
C 0.2950 -1.4804 -0.1332
H -0.4914 1.6488 2.2258
O -0.7220 -1.8455 0.8044
C 0.6262 -0.1236 1.7431
O 1.5530 2.0162 2.1511
H -1.4357 -0.6245 2.2876
C 0.4582 1.1761 2.4932
H -0.1310 1.0050 -3.6452
H -0.2448 -1.8229 2.8170
C -0.5032 -1.1273 2.0168
N -0.8353 0.7058 -1.7116
H 1.4840 2.8274 2.6562
H 1.5799 -0.5617 2.0455
H 1.1590 0.5581 -2.5200
H 1.1840 -2.0998 0.0438
C 0.6112 -0.0277 0.2139
H -1.4015 0.7503 0.2673
H 0.4434 0.9799 3.5701
H 0.4413 2.1715 -2.4502
H 0.6303 -1.6611 -2.2259
H -1.5483 -0.7846 -2.9740

## FC(F)(F)OCNc1cccc2cscc12, C10H8F3NOS

Rotational constants (GHz): 0.987, 0.237, 0.210

24
C10H8F3NOS
C 1.9023 -1.7439 0.3191
C 2.3190 0.4056 1.1518
C 0.3156 0.1347 -0.2907
C -3.5557 -0.7469 -0.4598
H -2.0237 -1.0266 -2.3686
C 0.0702 1.4712 -0.1379
C 3.3652 -0.3117 1.7050
H 0.7041 3.3497 0.7180
C 2.0352 1.7992 1.2747
H -1.3900 0.6352 -2.2988
S 3.3034 -1.9444 1.2531
H 1.4907 -2.5796 -0.2206
H 2.6768 2.4336 1.8691
H 4.1513 0.0499 2.3456
F -4.3947 -0.2427 0.4249
O -2.6929 0.1994 -0.8296
C 0.9440 2.2991 0.6328
C 1.4666 -0.4306 0.3528
C -1.6240 -0.2519 -1.7206
N -0.4718 -0.7252 -1.0654
H -0.8131 1.9181 -0.5693
H -0.5556 -1.6553 -0.6892
F -4.2706 -1.2227 -1.4899
F -2.9525 -1.8142 0.0933

## CS(=O)(=O)[C@@](O)(C#N)C[SiH3], C4H9NO3SSi

Rotational constants (GHz): 1.550, 0.747, 0.647

19
C4H9NO3SSi
O 1.1199 1.8512 1.2677
C 1.8787 1.6887 -1.2294
H -2.4944 -2.2860 2.2282
H 2.1171 2.7470 -1.3065
H -0.9163 -3.1155 0.5979
H 2.7354 1.1235 -0.8753
H -1.6392 0.4264 1.0723
Si -1.8583 -2.0309 0.9238
O -0.5541 2.3075 -0.5206
S 0.5900 1.5854 -0.0324
C 0.0384 -0.1712 -0.1052
O -0.5427 -0.3696 -1.3664
H 1.5072 1.3079 -2.1763
N 2.1795 -1.6746 0.0748
C -0.9202 -0.3973 1.0585
H -2.8966 -1.9343 -0.1157
C 1.2221 -1.0334 -0.0149
H -0.3652 -0.3543 1.9960
H -1.2013 0.3295 -1.4764

## C#C[C@@](N)(C#N)CO, C5H6N2O

Rotational constants (GHz): 2.599, 1.786, 1.416

14
C5H6N2O
H -0.4245 0.3048 2.4903
N -2.6538 0.1338 0.4920
H 0.5544 -2.1980 -3.0432
H 0.2701 2.0530 0.3127
C 0.1404 -0.7649 -1.3386
N 0.3741 1.4767 -0.5136
H -0.1598 1.8896 -1.2660
H 1.7188 -0.3289 0.7864
C -0.1056 0.1393 -0.2114
C -1.5531 0.1117 0.1361
C 0.6604 -0.3686 1.0285
H 0.3675 -1.3983 1.2359
C 0.3617 -1.5303 -2.2403
O 0.4494 0.4800 2.1312